Enthalpies of homolysis of Cc1ncc(C(N)=O)cn1, calculated (gas phase, 298.15 K, ±0.5 kcal/mol)

bond  radicals formed              enthalpy of homolysis (kcal/mol)
C-C   [CH3] + NC(=O)c1cn[c]nc1     103.5
C-C   Cc1nc[c]cn1 + N[C]=O         101.3
C-N   Cc1ncc([C]=O)cn1 + [NH2]     98.7
C-H   [CH2]c1ncc(C(N)=O)cn1 + [H]  92.1
C-H   Cc1n[c]c(C(N)=O)cn1 + [H]    108.4
N-H   Cc1ncc(C([NH])=O)cn1 + [H]   111.0